Computed geometry and vibrations of CC(=O)C/C=C/C=C/C#N, C8H9NO (isolated molecules, Å, at the energy minimum):

19
CC(=O)C/C=C/C=C/C#N
H -0.50 1.05 -1.48
H -0.64 3.65 -1.26
C -1.04 0.91 -0.54
C 1.01 -2.15 0.57
C 1.98 -2.96 0.13
C 2.47 -4.05 0.91
C 0.49 -1.04 -0.21
N 2.88 -4.93 1.54
H 0.92 -0.88 -1.19
H 0.58 -2.31 1.55
H -2.08 0.71 -0.82
C -1.05 2.21 0.25
H -0.90 -0.40 1.22
O -0.79 2.24 1.43
H -2.34 3.28 -1.08
C -0.48 -0.24 0.24
C -1.42 3.44 -0.53
H -1.52 4.29 0.14
H 2.43 -2.83 -0.85

Frequencies (harmonic, cm-1): 32, 41, 68, 102, 108, 157, 207, 241, 306, 316, 423, 464, 472, 499, 595, 614, 768, 836, 848, 886, 961, 963, 1010, 1017, 1040, 1118, 1172, 1189, 1214, 1262, 1321, 1325, 1334, 1381, 1401, 1452, 1474, 1487, 1653, 1706, 1780, 2271, 3014, 3045, 3077, 3116, 3149, 3167, 3174, 3177, 3191
Zero-point energy: 393 kJ/mol
Entropy at 298.15 K (vibrations below 60 cm^-1 counted as 60): 441.6 J/(mol K)
Rotational constants (GHz): 5.943, 0.373, 0.360